Calculated positions (Å), a relaxed molecule. Atoms in the order of the SMILES, hydrogens last

C=CCCOC(=S)CCCO

Bonds of each atom but hydrogen, with their lengths:
C1: C2 1.331, H12 1.082, H13 1.079
C2: C1 1.331, C3 1.499, H14 1.083
C3: C2 1.499, C4 1.513, H15 1.092, H16 1.092
C4: C3 1.513, O5 1.439, H17 1.089, H18 1.091
O5: C4 1.439, C6 1.328
C6: O5 1.328, S7 1.636, C8 1.501
S7: C6 1.636
C8: C6 1.501, C9 1.535, H19 1.089, H20 1.086
C9: C8 1.535, C10 1.522, H21 1.090, H22 1.093
C10: C9 1.522, O11 1.416, H23 1.089, H24 1.094
O11: C10 1.416, H25 0.963

atom x y z
C1 1.133 -3.630 -0.915
C2 0.415 -2.533 -1.147
C3 0.740 -1.527 -2.209
C4 1.049 -0.158 -1.643
O5 -0.147 0.308 -0.993
C6 -0.118 1.486 -0.381
S7 1.178 2.482 -0.314
C8 -1.430 1.760 0.294
C9 -1.553 1.002 1.623
C10 -0.415 1.301 2.588
O11 -0.254 2.688 2.822
H12 2.008 -3.863 -1.507
H13 0.866 -4.322 -0.131
H14 -0.457 -2.327 -0.538
H15 1.611 -1.860 -2.778
H16 -0.093 -1.433 -2.909
H17 1.323 0.557 -2.418
H18 1.853 -0.192 -0.907
H19 -2.234 1.455 -0.375
H20 -1.508 2.828 0.475
H21 -2.500 1.288 2.080
H22 -1.585 -0.074 1.435
H23 -0.629 0.846 3.554
H24 0.518 0.865 2.220
H25 0.228 3.051 2.071